**Bond dissociation enthalpies of C=CC(CC#CC)N=O (calculated, isolated molecules, 298.15 K, some bonds left out, ±0.5 kcal/mol)**

bond	radicals formed	bond dissociation enthalpy (kcal/mol)
C-C	[CH]=C + CC#CC[CH]N=O	70.1
C-C	C=C[CH]N=O + [CH2]C#CC	43.3
C-C	[C]#CCC(C=C)N=O + [CH3]	126.2
C-N	C=C[CH]CC#CC + [N]=O	26.0
C-H	[CH]=CC(CC#CC)N=O + [H]	111.6
C-H	C=[C]C(CC#CC)N=O + [H]	107.2
C-H	C=C[C](CC#CC)N=O + [H]	64.8
C-H	C=CC([CH]C#CC)N=O + [H]	87.8
C-H	[CH2]C#CCC(C=C)N=O + [H]	91.3